Relaxed molecules, computed positions (Å). Atoms in the order of the SMILES, hydrogens last

| atom | x (Å) | y (Å) | z (Å) |
| --- | --- | --- | --- |
| C1 | -0.370 | 1.228 | 0.125 |
| C2 | 0.055 | -0.201 | -0.017 |
| C3 | -0.812 | -1.294 | 0.515 |
| N4 | 1.144 | -0.557 | -0.583 |
| O5 | 1.860 | 0.570 | -1.038 |
| H6 | -0.457 | 1.693 | -0.856 |
| H7 | 0.381 | 1.791 | 0.676 |
| H8 | -1.323 | 1.297 | 0.642 |
| H9 | -0.361 | -2.264 | 0.323 |
| H10 | -0.958 | -1.171 | 1.589 |
| H11 | -1.796 | -1.256 | 0.047 |
| H12 | 2.638 | 0.166 | -1.426 |

SMILES: CC(C)=NO

| atom | x (Å) | y (Å) | z (Å) |
| --- | --- | --- | --- |
| C1 | 0.360 | 0.498 | 4.813 |
| C2 | -0.446 | 0.105 | 3.601 |
| O3 | -1.267 | -0.786 | 3.646 |
| C4 | -0.186 | 0.901 | 2.340 |
| C5 | -0.834 | 0.336 | 1.087 |
| C6 | -0.783 | 1.350 | -0.053 |
| C7 | -1.426 | 0.803 | -1.323 |
| C8 | -0.838 | -0.540 | -1.780 |
| C9 | 0.477 | -0.420 | -2.502 |
| C10 | 0.700 | -0.794 | -3.801 |
| C11 | 2.035 | -0.576 | -4.241 |
| C12 | 2.817 | -0.032 | -3.266 |
| S13 | 1.933 | 0.211 | -1.819 |
| C14 | -0.816 | -1.531 | -0.607 |
| C15 | -0.169 | -0.969 | 0.653 |
| H16 | 0.017 | -0.052 | 5.683 |
| H17 | 0.279 | 1.571 | 4.991 |
| H18 | 1.414 | 0.282 | 4.633 |
| H19 | -0.547 | 1.917 | 2.536 |
| H20 | 0.897 | 0.999 | 2.205 |
| H21 | -1.882 | 0.120 | 1.318 |
| H22 | -1.295 | 2.269 | 0.244 |
| H23 | 0.258 | 1.626 | -0.245 |
| H24 | -2.491 | 0.647 | -1.128 |
| H25 | -1.351 | 1.531 | -2.133 |
| H26 | -1.515 | -0.948 | -2.535 |
| H27 | -0.079 | -1.214 | -4.420 |
| H28 | 2.393 | -0.810 | -5.231 |
| H29 | 3.859 | 0.238 | -3.315 |
| H30 | -0.317 | -2.451 | -0.915 |
| H31 | -1.852 | -1.792 | -0.372 |
| H32 | -0.240 | -1.703 | 1.456 |
| H33 | 0.896 | -0.784 | 0.480 |

SMILES: CC(=O)C[C@H]1CC[C@@H](c2cccs2)CC1

| atom | x (Å) | y (Å) | z (Å) |
| --- | --- | --- | --- |
| C1 | 1.850 | 0.959 | -2.759 |
| C2 | 0.805 | 1.788 | -2.736 |
| O3 | -0.201 | 1.845 | -1.821 |
| C4 | -0.137 | 0.885 | -0.765 |
| C5 | 0.951 | 1.252 | 0.212 |
| C6 | 1.394 | 0.455 | 1.183 |
| C7 | 0.878 | -0.928 | 1.441 |
| C8 | 1.456 | -1.999 | 0.527 |
| C9 | 1.197 | -3.422 | 0.949 |
| O10 | 2.058 | -1.730 | -0.488 |
| C11 | -1.496 | 0.846 | -0.131 |
| C12 | -1.934 | 1.475 | 1.001 |
| C13 | -3.305 | 1.222 | 1.277 |
| C14 | -3.880 | 0.400 | 0.349 |
| S15 | -2.762 | -0.061 | -0.860 |
| H16 | 2.048 | 0.207 | -2.010 |
| H17 | 2.544 | 1.056 | -3.580 |
| H18 | 0.649 | 2.538 | -3.497 |
| H19 | 0.082 | -0.093 | -1.208 |
| H20 | 1.385 | 2.234 | 0.072 |
| H21 | 2.197 | 0.808 | 1.818 |
| H22 | 1.056 | -1.228 | 2.475 |
| H23 | -0.209 | -0.970 | 1.303 |
| H24 | 0.137 | -3.567 | 1.155 |
| H25 | 1.526 | -4.104 | 0.171 |
| H26 | 1.738 | -3.630 | 1.873 |
| H27 | -1.292 | 2.089 | 1.614 |
| H28 | -3.839 | 1.628 | 2.122 |
| H29 | -4.895 | 0.046 | 0.312 |

SMILES: C=CO[C@@H](/C=C\CC(C)=O)c1cccs1

| atom | x (Å) | y (Å) | z (Å) |
| --- | --- | --- | --- |
| C1 | 1.149 | -2.400 | 0.735 |
| O2 | 0.139 | -1.493 | 0.346 |
| C3 | 0.637 | -0.193 | 0.191 |
| C4 | -0.528 | 0.699 | -0.222 |
| N5 | -1.091 | 0.184 | -1.454 |
| C6 | -1.509 | 0.750 | 0.892 |
| N7 | -2.283 | 0.799 | 1.751 |
| C8 | -0.006 | 2.104 | -0.479 |
| F9 | -1.049 | 2.904 | -0.900 |
| H10 | 1.578 | -2.115 | 1.699 |
| H11 | 0.685 | -3.377 | 0.822 |
| H12 | 1.946 | -2.442 | -0.012 |
| H13 | 1.393 | -0.159 | -0.601 |
| H14 | 1.077 | 0.169 | 1.127 |
| H15 | -1.892 | 0.736 | -1.730 |
| H16 | -1.393 | -0.771 | -1.312 |
| H17 | 0.415 | 2.543 | 0.424 |
| H18 | 0.733 | 2.066 | -1.277 |

SMILES: COC[C@@](N)(C#N)CF

| atom | x (Å) | y (Å) | z (Å) |
| --- | --- | --- | --- |
| C1 | -2.052 | 4.227 | 2.030 |
| C2 | -1.450 | 3.004 | 1.509 |
| C3 | -0.951 | 1.993 | 1.077 |
| C4 | -0.363 | 0.793 | 0.566 |
| C5 | 0.230 | -0.133 | 1.435 |
| C6 | 0.795 | -1.294 | 0.939 |
| C7 | 0.787 | -1.558 | -0.433 |
| C8 | 1.408 | -2.826 | -0.921 |
| C9 | 1.413 | -3.103 | -2.403 |
| O10 | 1.899 | -3.614 | -0.137 |
| C11 | 0.200 | -0.634 | -1.300 |
| C12 | -0.371 | 0.530 | -0.807 |
| H13 | -1.526 | 5.103 | 1.654 |
| H14 | -2.009 | 4.242 | 3.117 |
| H15 | -3.095 | 4.300 | 1.727 |
| H16 | 0.237 | 0.071 | 2.496 |
| H17 | 1.254 | -2.016 | 1.597 |
| H18 | 1.896 | -4.058 | -2.577 |
| H19 | 1.945 | -2.317 | -2.938 |
| H20 | 0.394 | -3.132 | -2.789 |
| H21 | 0.183 | -0.819 | -2.364 |
| H22 | -0.826 | 1.243 | -1.479 |

SMILES: CC#Cc1ccc(C(C)=O)cc1

| atom | x (Å) | y (Å) | z (Å) |
| --- | --- | --- | --- |
| C1 | -1.248 | 1.819 | 3.291 |
| O2 | -0.933 | 2.957 | 2.517 |
| C3 | -0.494 | 2.616 | 1.218 |
| C4 | 0.870 | 1.977 | 1.221 |
| C5 | 1.096 | 0.768 | 0.774 |
| C6 | 1.293 | -0.432 | 0.295 |
| C7 | 1.627 | -0.705 | -1.153 |
| C8 | 0.605 | -1.562 | -1.810 |
| C9 | -0.312 | -1.339 | -2.784 |
| C10 | -1.031 | -2.568 | -2.952 |
| C11 | -0.496 | -3.438 | -2.065 |
| O12 | 0.506 | -2.844 | -1.357 |
| H13 | -0.372 | 1.187 | 3.455 |
| H14 | -1.615 | 2.179 | 4.248 |
| H15 | -2.024 | 1.221 | 2.806 |
| H16 | -0.462 | 3.555 | 0.667 |
| H17 | -1.211 | 1.946 | 0.732 |
| H18 | 1.685 | 2.563 | 1.634 |
| H19 | 1.204 | -1.290 | 0.952 |
| H20 | 1.692 | 0.234 | -1.699 |
| H21 | 2.602 | -1.195 | -1.213 |
| H22 | -0.456 | -0.415 | -3.315 |
| H23 | -1.832 | -2.771 | -3.639 |
| H24 | -0.697 | -4.464 | -1.823 |

SMILES: COCC=C=CCc1ccco1